Calculated vibrations of N#C[C@@H]1CCC[C@H](CC(=O)N2CCNC2)NC1, C12H20N4O (gas phase, harmonic)

Frequencies (harmonic, cm-1): 19, 46, 50, 69, 87, 118, 145, 151, 189, 196, 223, 261, 266, 289, 308, 327, 355, 410, 476, 490, 514, 540, 554, 563, 603, 646, 717, 748, 789, 827, 853, 861, 874, 902, 907, 928, 959, 965, 971, 997, 1009, 1031, 1035, 1066, 1076, 1098, 1113, 1135, 1140, 1154, 1184, 1208, 1221, 1233, 1238, 1252, 1253, 1273, 1293, 1305, 1316, 1333, 1338, 1343, 1359, 1363, 1376, 1383, 1396, 1399, 1408, 1424, 1453, 1477, 1482, 1486, 1487, 1494, 1505, 1506, 1510, 1526, 1536, 1702, 2286, 2982, 3013, 3018, 3023, 3029, 3042, 3049, 3056, 3061, 3061, 3063, 3076, 3084, 3090, 3092, 3092, 3132, 3140, 3520, 3568
Zero-point energy: 853 kJ/mol
Entropy at 298.15 K (vibrations below 60 cm^-1 counted as 60): 541.9 J/(mol K)
Rotational constants (GHz): 0.985, 0.195, 0.184